**Isomers (computed, gas phase, 298.15 K)**

**C16H24N2OS2 (±0.013 eV)**

| isomer | ΔH relative to the lowest isomer listed (eV) |
| --- | --- |
| c1noc2c1CCN2CS[C@H]1SC[C@H]2CCCCCC[C@@H]21 | 0.000 |
| c1noc2c1CCN2CS[C@H]1SC[C@@H]2CCCCCC[C@@H]21 | 0.062 |
| c1noc2c1CCN2CS[C@H]1SC[C@@H]2CCCCCC[C@H]21 | 0.077 |
| c1noc2c1CCN2CS[C@H]1SC[C@H]2CCCCCC[C@H]21 | 0.162 |

**C8H11NO (±0.009 eV)**

| isomer | ΔH relative to the lowest isomer listed (eV) |
| --- | --- |
| C=CC/C=C/[C@H](O)CC#N | 0.000 |
| C=CC/C=C\[C@H](O)CC#N | 0.063 |

**C8H13NO3 (±0.01 eV)**

| isomer | ΔH relative to the lowest isomer listed (eV) |
| --- | --- |
| CC(=O)C/C=C\[C@H](O)NC(C)=O | 0.000 |
| CC(=O)C/C=C/[C@H](O)NC(C)=O | 0.073 |

**C10H13BFNO3 (±0.03 eV)**

| isomer | ΔH relative to the lowest isomer listed (eV) |
| --- | --- |
| CO/C(CB(O)O)=N/Cc1ccc(F)cc1 | 0.000 |
| CO/C(Cc1ccc(F)cc1)=N/CB(O)O | 0.101 |

**C5H9OP (±0.014 eV)**

| isomer | ΔH relative to the lowest isomer listed (eV) |
| --- | --- |
| CC(=C=O)P(C)C | 0.000 |
| CC(=O)C/C=C/P | 0.327 |
| CP(C)[C@H]1CC1=O | 0.937 |
| CP(C)C=C=CO | 1.117 |
| CC#CC[P@H]OC | 1.182 |

**C13H14O2 (±0.011 eV)**

| isomer | ΔH relative to the lowest isomer listed (eV) |
| --- | --- |
| O=C(/C=C/[C@H](O)C1CC1)c1ccccc1 | 0.000 |
| O=C(/C=C\[C@H](O)C1CC1)c1ccccc1 | 0.017 |

**C13H20BNO3S2 (±0.013 eV)**

| isomer | ΔH relative to the lowest isomer listed (eV) |
| --- | --- |
| OB(O)c1ocnc1S[C@H]1C[C@H]2CCCC[C@@H]2CCS1 | 0.000 |
| OB(O)c1ocnc1S[C@H]1C[C@@H]2CCCC[C@H]2CCS1 | 0.059 |
| OB(O)c1ocnc1S[C@H]1C[C@H]2CCCC[C@H]2CCS1 | 0.088 |
| OB(O)c1ocnc1S[C@H]1C[C@@H]2CCCC[C@@H]2CCS1 | 0.129 |

**C10H19NO3S (±0.011 eV)**

| isomer | ΔH relative to the lowest isomer listed (eV) |
| --- | --- |
| CC(C)(C)O[C@H]1COCS[C@@H]2CNO[C@@H]21 | 0.000 |
| CC(C)(C)O[C@H]1COCS[C@@H]2CNO[C@H]21 | 0.053 |
| CC(C)(C)O[C@H]1COCS[C@H]2CNO[C@@H]12 | 0.070 |
| CC(C)(C)O[C@H]1COCS[C@H]2CNO[C@H]12 | 0.073 |